Computed bonds broken and formed (gas phase, 298.15 K, bond dissociation enthalpies in kJ/mol, machine-learned potential, ±3 kJ/mol)

O=[N+]([O-])c1cccc(CCC2CC2)c1 + hydrogen bromide (Br) → Brc1cccc(CCC2CC2)c1 + O=[NH+][O-]: ΔH 36 kJ/mol
  broken: C-N in O=[N+]([O-])c1cccc(CCC2CC2)c1 309, Br-H in hydrogen bromide (Br) 365
  formed: C-Br in Brc1cccc(CCC2CC2)c1 344, N-H in O=[NH+][O-] 294

O=[N+]([O-])c1cccc(CCCO)c1 + hydrogen bromide (Br) → OCBr + CCc1cccc([N+](=O)[O-])c1: ΔH 19 kJ/mol
  broken: C-C in O=[N+]([O-])c1cccc(CCCO)c1 367, Br-H in hydrogen bromide (Br) 365
  formed: C-Br in OCBr 287, C-H in CCc1cccc([N+](=O)[O-])c1 426

O=[N+]([O-])c1cccc(CCc2ccccc2)c1 + chlorine (ClCl) → chlorobenzene (Clc1ccccc1) + O=[N+]([O-])c1cccc(CCCl)c1: ΔH -82 kJ/mol
  broken: C-C in O=[N+]([O-])c1cccc(CCc2ccccc2)c1 436, Cl-Cl in chlorine (ClCl) 242
  formed: C-Cl in chlorobenzene (Clc1ccccc1) 405, C-Cl in O=[N+]([O-])c1cccc(CCCl)c1 355